Geometry of CC(=O)O[C@H](C)CCS(C)(=O)=O, C7H14O4S (calculated, gas phase, Å, at the energy minimum)

26
CC(=O)O[C@H](C)CCS(C)(=O)=O C7H14O4S
H -1.87 -1.97 -0.50
O 0.87 -2.46 -0.96
H 0.51 0.54 1.16
C 2.65 -0.90 0.11
H -2.87 -0.72 0.29
H 0.72 -1.57 2.41
S 1.50 -2.22 0.31
C -0.91 -0.07 -0.32
C -2.14 -0.91 -0.51
H 3.44 -1.31 -0.53
C -0.36 2.18 -0.81
H 2.17 -0.05 -0.37
H -1.35 3.90 -0.05
O -1.32 1.31 -0.48
H -2.61 -0.69 -1.46
C 0.27 -1.57 1.42
H -0.12 4.24 -1.29
C -0.28 -0.20 1.07
O 2.16 -3.30 0.99
O 0.80 1.88 -0.95
H -0.50 -2.35 1.41
H -1.05 0.06 1.81
H -0.18 -0.29 -1.09
H -1.70 3.55 -1.74
C -0.91 3.56 -0.99
H 3.07 -0.64 1.08

Rotational constants (GHz): 1.575, 0.464, 0.409